Vibrations (calculated, isolated molecules, harmonic)

C#C[C@@H]1Cc2nnc(N(C)[C@H]3SCC[C@H]3C#N)nc2C1, C14H15N5S:

Vibrational wavenumbers, cm⁻¹: 19, 38, 44, 61, 84, 107, 123, 137, 138, 161, 181, 202, 228, 250, 276, 293, 308, 344, 371, 403, 431, 445, 476, 501, 524, 559, 589, 618, 648, 652, 654, 657, 681, 707, 746, 765, 801, 814, 854, 856, 873, 912, 937, 959, 983, 1008, 1029, 1048, 1051, 1063, 1067, 1091, 1142, 1146, 1157, 1163, 1196, 1206, 1214, 1230, 1249, 1275, 1283, 1298, 1305, 1320, 1334, 1350, 1372, 1376, 1414, 1429, 1448, 1475, 1488, 1491, 1492, 1500, 1509, 1542, 1572, 1633, 2177, 2290, 3043, 3053, 3057, 3058, 3063, 3070, 3086, 3119, 3124, 3127, 3128, 3130, 3138, 3177, 3462
Zero-point energy: 722 kJ/mol
Entropy at 298.15 K (vibrations below 60 cm^-1 counted as 60): 582.2 J/(mol K)
Rotational constants (GHz): 0.958, 0.137, 0.136

C#C[C@@H]1N(CN)CCC[C@@]1(C(=O)O)[Si@](C)(CC=C)CC(F)(F)F, C15H23F3N2O2Si:

Vibrational wavenumbers, cm⁻¹: 31, 35, 54, 61, 71, 85, 87, 99, 106, 118, 128, 138, 149, 175, 180, 183, 190, 203, 214, 217, 236, 254, 285, 304, 326, 348, 357, 360, 380, 398, 412, 418, 436, 478, 526, 528, 541, 548, 595, 613, 640, 649, 669, 679, 687, 712, 732, 749, 756, 762, 793, 804, 828, 838, 844, 859, 880, 894, 907, 925, 927, 943, 950, 972, 1013, 1021, 1059, 1060, 1071, 1080, 1105, 1109, 1120, 1135, 1142, 1164, 1192, 1226, 1227, 1253, 1258, 1271, 1290, 1296, 1304, 1327, 1328, 1333, 1339, 1370, 1371, 1386, 1399, 1415, 1417, 1441, 1456, 1464, 1469, 1473, 1487, 1494, 1494, 1500, 1510, 1660, 1683, 1787, 2181, 2944, 2946, 3013, 3026, 3030, 3048, 3055, 3078, 3087, 3087, 3096, 3102, 3112, 3122, 3130, 3138, 3144, 3146, 3226, 3236, 3456, 3528, 3625
Zero-point energy: 974 kJ/mol
Entropy at 298.15 K (vibrations below 60 cm^-1 counted as 60): 701.3 J/(mol K)
Rotational constants (GHz): 0.340, 0.200, 0.166